Computed reaction energies (gas phase, 298.15 K, machine-learned potential, ±0.4 kcal/mol):

reaction	heat of reaction (kcal/mol)
C=CCCO → C=CCC=O + [H][H]	18.6
C=CCCO + C → C=C + CCCO	6.2